Calculated positions (bohr), a relaxed molecule. Atoms in the order of the SMILES, hydrogens last

CP(C)/C=C\[C@H](C=O)c1ccc([N+](=O)[O-])cc1:

atom x y z
C1 -5.239 -1.063 -1.706
P2 -2.840 -0.357 -4.121
C3 -4.372 -1.817 -6.867
C4 -0.600 -2.848 -3.359
C5 1.694 -2.452 -2.372
C6 2.764 0.110 -1.778
C7 5.600 0.218 -2.173
O8 6.901 -1.576 -2.699
C9 2.191 0.883 0.922
C10 0.438 2.786 1.422
C11 -0.139 3.460 3.890
C12 1.075 2.205 5.842
N13 0.485 2.913 8.459
O14 -1.099 4.561 8.788
O15 1.614 1.812 10.147
C16 2.832 0.309 5.411
C17 3.380 -0.344 2.932
H18 -5.731 -3.064 -1.675
H19 -6.935 0.038 -2.100
H20 -4.527 -0.518 0.147
H21 -6.027 -0.707 -7.384
H22 -4.961 -3.753 -6.477
H23 -3.077 -1.816 -8.466
H24 -1.192 -4.790 -3.675
H25 2.899 -4.044 -1.913
H26 1.920 1.529 -3.023
H27 6.444 2.108 -1.900
H28 -0.495 3.728 -0.134
H29 -1.487 4.927 4.318
H30 3.733 -0.613 6.989
H31 4.743 -1.823 2.559

Bonds of each atom but hydrogen, with their lengths:
C1: P2 3.476, H18 2.061, H19 2.060, H20 2.059
P2: C1 3.476, C3 3.467, C4 3.436
C3: P2 3.467, H21 2.059, H22 2.061, H23 2.058
C4: P2 3.436, C5 2.529, H24 2.055
C5: C4 2.529, C6 2.839, H25 2.049
C6: C5 2.839, C7 2.865, C9 2.866, H26 2.068
C7: C6 2.865, O8 2.278, H27 2.088
O8: C7 2.278
C9: C6 2.866, C10 2.635, C17 2.638
C10: C9 2.635, C11 2.623, H28 2.044
C11: C10 2.623, C12 2.619, H29 2.038
C12: C11 2.619, N13 2.775, C16 2.621
N13: C12 2.775, O14 2.309, O15 2.310
O14: N13 2.309
O15: N13 2.310
C16: C12 2.621, C17 2.621, H30 2.038
C17: C9 2.638, C16 2.621, H31 2.046

Double bonds: C4=C5, C7=O8, N13=O14
Aromatic bonds: C9:C10, C9:C17, C10:C11, C11:C12, C12:C16, C16:C17